A relaxed molecule: computed positions (Å); atoms in the order of the SMILES, hydrogens last

atom x y z
C1 1.927 2.834 -0.036
C2 0.631 2.192 -0.542
C3 0.920 1.388 -1.804
C4 -0.380 3.300 -0.862
C5 0.064 1.347 0.563
C6 -0.188 0.030 0.532
C7 -0.738 -0.664 1.678
C8 -1.027 -1.982 1.762
C9 -0.831 -2.933 0.695
C10 -1.136 -4.229 0.824
N11 -0.925 -5.150 -0.273
O12 -1.235 -6.317 -0.058
O13 -0.463 -4.730 -1.326
H14 2.333 3.509 -0.790
H15 1.749 3.408 0.874
H16 2.676 2.073 0.183
H17 1.651 0.602 -1.614
H18 0.015 0.929 -2.200
H19 1.328 2.045 -2.572
H20 -1.307 2.879 -1.248
H21 -0.614 3.883 0.029
H22 0.031 3.977 -1.612
H23 -0.158 1.885 1.482
H24 0.021 -0.536 -0.366
H25 -0.931 -0.052 2.551
H26 -1.438 -2.363 2.688
H27 -0.424 -2.613 -0.254
H28 -1.547 -4.712 1.694

Bonds of each atom but hydrogen, with their lengths:
C1: C2 1.532, H14 1.090, H15 1.091, H16 1.090
C2: C1 1.532, C3 1.524, C4 1.534, C5 1.502
C3: C2 1.524, H17 1.090, H18 1.089, H19 1.090
C4: C2 1.534, H20 1.089, H21 1.090, H22 1.091
C5: C2 1.502, C6 1.341, H23 1.088
C6: C5 1.341, C7 1.448, H24 1.082
C7: C6 1.448, C8 1.352, H25 1.083
C8: C7 1.352, C9 1.443, H26 1.082
C9: C8 1.443, C10 1.338, H27 1.081
C10: C9 1.338, N11 1.448, H28 1.077
N11: C10 1.448, O12 1.226, O13 1.224
O12: N11 1.226
O13: N11 1.224

Double bonds: C5=C6, C7=C8, C9=C10, N11=O12

SMILES: CC(C)(C)/C=C/C=C\C=C\[N+](=O)[O-]